# Geometry (computed, gas phase, Å, at the energy minimum)

20
C4H8N4O2S2
N -0.6237 1.6412 -3.7374
S -1.7808 1.9369 -2.5361
N -1.3453 -0.8642 1.7001
H 2.2868 -0.8598 1.6994
H -1.3734 -1.8213 2.0274
H 1.5275 -0.5066 -1.0925
S 1.2448 -0.7696 2.5379
O 1.5837 -1.2522 -0.4788
H -0.1793 1.5416 1.7434
H -0.4778 -1.2993 -0.7234
O -0.9972 1.3294 -0.0874
H 0.2269 -2.4825 0.3825
C -0.6810 1.3630 -1.3607
H -1.6205 -0.2697 2.4713
N 0.4446 1.1653 -3.2397
C 0.2926 -1.4506 0.0379
C 0.0320 0.9421 0.8621
H 1.0096 1.2031 0.4658
C -0.0270 -0.5357 1.2215
N 0.4574 0.9891 -1.8933
SMILES: N[C@@](S)(CO)COc1nnns1

25
C11H11BrO2
H -2.8439 -1.1129 1.2319
C -1.4397 0.4137 0.7297
C 2.5928 -0.8148 -1.9587
H 1.9426 -1.5235 1.3898
C -1.2385 1.7577 0.4182
H 4.3451 -1.4341 -0.7455
H 3.6819 -2.7510 -1.8108
O -0.4394 -1.7354 0.9653
C -2.7197 -0.0661 0.9976
H 1.3945 -2.3494 -0.9030
C 2.1284 -1.5726 -0.7490
C -3.8035 0.8003 0.9565
H 2.8218 0.2324 -1.8262
C -3.6191 2.1437 0.6441
O 0.8752 0.0451 0.5694
H -4.4563 2.8247 0.6061
C -2.3360 2.6041 0.3774
C 2.0170 -0.8386 0.5477
C 3.5039 -1.8147 -1.3061
C -0.3060 -0.5517 0.7716
H 2.1559 -1.0683 -2.9117
H -0.2471 2.1271 0.2086
H -4.7985 0.4343 1.1652
H 2.8674 -0.1746 0.6865
Br -2.0790 4.4246 -0.0544
SMILES: O=C(OCC1CC1)c1cccc(Br)c1

26
C13H11NO
C -2.6894 1.7772 -0.8176
C 0.5597 -1.3802 -2.0923
C 1.2926 -0.8795 2.6674
H 2.8867 -0.2086 0.7589
H 2.2784 -1.1900 -3.3649
C 0.3101 -0.6151 1.6122
H -4.2002 0.2559 -0.1933
O -2.4343 0.3546 0.8839
C 0.0645 -1.2483 -0.8005
C -1.3107 1.1268 0.8152
C 2.2302 -0.5264 -0.0409
H 3.7630 -0.4340 -1.5350
H -0.6685 2.7299 -0.4963
N 2.0732 -1.0456 3.5042
H -0.5155 -1.3142 1.7541
C 2.7252 -0.6579 -1.3337
C -3.2588 0.7673 -0.1193
C -1.4138 2.0100 -0.2079
C 1.8914 -1.0841 -2.3616
H -0.0935 -1.7148 -2.8855
H -3.1194 2.2916 -1.6580
H 0.5684 1.5351 1.6625
H -0.6188 0.9238 2.8144
H -0.9740 -1.4733 -0.5933
C 0.8966 -0.8209 0.2323
C -0.2430 0.8207 1.7953
SMILES: N#C[C@@H](Cc1ccco1)c1ccccc1